Conformers (computed, isolated molecules, atoms numbered as in the SMILES, hydrogens last, ±0.1 kcal/mol):

CO[C@H](O)CC(=O)C[N+](=O)[O-]:

conformer,shape,relative energy (kcal/mol)
1,C1-O2-C3-O4 -62°; O2-C3-O4-H16 -76°; O2-C3-C5-C6 56°; C3-C5-C6-O7 64°; C5-C6-C8-N9 -48°; hydrogen bond O4-H···O7 2.06 Å,0.00
2,C1-O2-C3-O4 -66°; O2-C3-O4-H16 -67°; O2-C3-C5-C6 176°; C3-C5-C6-O7 91°; C5-C6-C8-N9 -31°; hydrogen bond O4-H···O11 2.11 Å,0.67
3,C1-O2-C3-O4 -64°; O2-C3-O4-H16 -73°; O2-C3-C5-C6 53°; C3-C5-C6-O7 70°; C5-C6-C8-N9 42°; hydrogen bond O4-H···O7 2.16 Å,0.85
4,C1-O2-C3-O4 -69°; O2-C3-O4-H16 -60°; O2-C3-C5-C6 -60°; C3-C5-C6-O7 -77°; C5-C6-C8-N9 -175°,1.67

COCC(=O)C[C@H](N)O:

conformer,shape,relative energy (kcal/mol)
1,C1-O2-C3-C4 178°; O2-C3-C4-O5 175°; C3-C4-C6-C7 179°; C4-C6-C7-N8 -179°; C6-C7-N8-H18 -64°; hydrogen bond O9-H···O5 2.10 Å,0.00
2,C1-O2-C3-C4 -74°; O2-C3-C4-O5 -3°; C3-C4-C6-C7 167°; C4-C6-C7-N8 -177°; C6-C7-N8-H18 177°; hydrogen bond O9-H···O5 2.04 Å,0.90
3,C1-O2-C3-C4 179°; O2-C3-C4-O5 -176°; C3-C4-C6-C7 -101°; C4-C6-C7-N8 51°; C6-C7-N8-H18 174°; hydrogen bond O9-H···O5 2.26 Å,1.89
4,C1-O2-C3-C4 -178°; O2-C3-C4-O5 -177°; C3-C4-C6-C7 -177°; C4-C6-C7-N8 -66°; C6-C7-N8-H18 177°; hydrogen bond N8-H···O5 2.28 Å,1.93
5,C1-O2-C3-C4 178°; O2-C3-C4-O5 -9°; C3-C4-C6-C7 162°; C4-C6-C7-N8 -176°; C6-C7-N8-H18 177°; hydrogen bond O9-H···O5 2.03 Å,2.17

COCC(=O)C[C@H](O)C#N:

conformer,shape,relative energy (kcal/mol)
1,C1-O2-C3-C4 -179°; O2-C3-C4-O5 -170°; C3-C4-C6-C7 168°; C4-C6-C7-O8 59°; C6-C7-O8-H19 -59°; hydrogen bond O8-H···O5 2.03 Å,0.00
2,C1-O2-C3-C4 -179°; O2-C3-C4-O5 -175°; C3-C4-C6-C7 -177°; C4-C6-C7-O8 -63°; C6-C7-O8-H19 67°; hydrogen bond O8-H···O5 2.11 Å,0.41
3,C1-O2-C3-C4 -73°; O2-C3-C4-O5 -5°; C3-C4-C6-C7 161°; C4-C6-C7-O8 60°; C6-C7-O8-H19 -57°; hydrogen bond O8-H···O5 2.00 Å,1.69
4,C1-O2-C3-C4 -77°; O2-C3-C4-O5 3°; C3-C4-C6-C7 -176°; C4-C6-C7-O8 -64°; C6-C7-O8-H19 67°; hydrogen bond O8-H···O5 2.12 Å,1.99

COCC(=O)C[C@H](O)C(=O)O:

conformer,shape,relative energy (kcal/mol)
1,C1-O2-C3-C4 78°; O2-C3-C4-O5 -6°; C3-C4-C6-C7 141°; C4-C6-C7-O8 65°; C6-C7-O8-H20 -44°; hydrogen bond O8-H···O5 1.95 Å; hydrogen bond O11-H···O8 1.99 Å,0.00
2,C1-O2-C3-C4 77°; O2-C3-C4-O5 -148°; C3-C4-C6-C7 154°; C4-C6-C7-O8 63°; C6-C7-O8-H20 -49°; hydrogen bond O8-H···O5 1.97 Å; hydrogen bond O11-H···O8 2.00 Å,0.39
3,C1-O2-C3-C4 180°; O2-C3-C4-O5 174°; C3-C4-C6-C7 -164°; C4-C6-C7-O8 71°; C6-C7-O8-H20 -131°; hydrogen bond O8-H···O10 2.07 Å,0.57
4,C1-O2-C3-C4 -76°; O2-C3-C4-O5 6°; C3-C4-C6-C7 -140°; C4-C6-C7-O8 64°; C6-C7-O8-H20 -132°; hydrogen bond O8-H···O10 2.05 Å,1.18
5,C1-O2-C3-C4 180°; O2-C3-C4-O5 -8°; C3-C4-C6-C7 153°; C4-C6-C7-O8 -158°; C6-C7-O8-H20 -125°; hydrogen bond O8-H···O10 1.96 Å; hydrogen bond O11-H···O5 1.73 Å,1.42

COCC(=O)C[C@H](O)[C@@H]1CO1:

conformer,shape,relative energy (kcal/mol)
1,C1-O2-C3-C4 -174°; O2-C3-C4-O5 -179°; C3-C4-C6-C7 106°; C4-C6-C7-O8 60°; C6-C7-O8-H20 -35°; hydrogen bond O8-H···O5 2.06 Å,0.00
2,C1-O2-C3-C4 -178°; O2-C3-C4-O5 -174°; C3-C4-C6-C7 -178°; C4-C6-C7-O8 -166°; C6-C7-O8-H20 -175°,0.99
3,C1-O2-C3-C4 -76°; O2-C3-C4-O5 146°; C3-C4-C6-C7 -53°; C4-C6-C7-O8 -50°; C6-C7-O8-H20 -71°,1.14
4,C1-O2-C3-C4 -75°; O2-C3-C4-O5 2°; C3-C4-C6-C7 178°; C4-C6-C7-O8 -167°; C6-C7-O8-H20 -78°; hydrogen bond O8-H···O11 2.20 Å,1.50
5,C1-O2-C3-C4 73°; O2-C3-C4-O5 3°; C3-C4-C6-C7 -166°; C4-C6-C7-O8 -169°; C6-C7-O8-H20 -176°,1.93

COCC(=O)C[C@H](O)CO:

conformer,shape,relative energy (kcal/mol)
1,C1-O2-C3-C4 -176°; O2-C3-C4-O5 -167°; C3-C4-C6-C7 -176°; C4-C6-C7-O8 -58°; C6-C7-O8-H19 59°; hydrogen bond O8-H···O5 2.03 Å,0.00
2,C1-O2-C3-C4 75°; O2-C3-C4-O5 0°; C3-C4-C6-C7 124°; C4-C6-C7-O8 54°; C6-C7-O8-H19 -22°; hydrogen bond O8-H···O5 1.92 Å,1.31
3,C1-O2-C3-C4 -179°; O2-C3-C4-O5 -179°; C3-C4-C6-C7 -77°; C4-C6-C7-O8 83°; C6-C7-O8-H19 -27°; hydrogen bond O8-H···O2 1.83 Å,1.83
4,C1-O2-C3-C4 -177°; O2-C3-C4-O5 -169°; C3-C4-C6-C7 -179°; C4-C6-C7-O8 -60°; C6-C7-O8-H19 65°; hydrogen bond O8-H···O5 2.11 Å,2.29
5,C1-O2-C3-C4 -77°; O2-C3-C4-O5 7°; C3-C4-C6-C7 -166°; C4-C6-C7-O8 -64°; C6-C7-O8-H19 61°; hydrogen bond O8-H···O5 2.08 Å,2.93